**Conformers of C=C/C=C\c1ccc(OC)cc1 (calculated, isolated molecules, atoms numbered as in the SMILES, hydrogens last, machine-learned potential, ±0.4 kJ/mol)**

conformer: shape | relative energy (kJ/mol)
1: C1-C2-C3-C4 174°; C3-C4-C5-C6 143°; C7-C8-O9-C10 180° | 0.00
2: C1-C2-C3-C4 175°; C3-C4-C5-C6 143°; C7-C8-O9-C10 -1° | 0.13
3: C1-C2-C3-C4 38°; C3-C4-C5-C6 -141°; C7-C8-O9-C10 1° | 17.44
4: C1-C2-C3-C4 38°; C3-C4-C5-C6 -139°; C7-C8-O9-C10 -180° | 17.84